Calculated heats of reaction (isolated molecules, 298.15 K, ±0.02 eV)

reaction,reaction enthalpy (eV)
C1=CC1c1ccco1 + hydrogen ([H][H]) ⇌ 2-cyclopropylfuran (c1coc(C2CC2)c1),-2.322
C=C(C)C1=CC1 + bromine (BrBr) ⇌ C=C(C)C1(Br)CC1Br,-1.949
C=C(C)C1=CC1CO + methane (C) ⇌ propene (C=CC) + CC1=CC1CO,0.381